Reaction energies, calculated (gas phase, 298.15 K, machine-learned potential, ±0.6 kcal/mol)

| reaction | heat of reaction (kcal/mol) |
| --- | --- |
| CP(C)C1CC1F + ClCl (chlorine) → CP(C)C1(Cl)CC1F + Cl (hydrogen chloride) | -27.2 |
| CP(C)C1CC1F + [H][H] (hydrogen) → CP(C)CCCF | -36.0 |
| CP(C)C1CC1F + ClCl (chlorine) → CP(C)C1C(F)C1Cl + Cl (hydrogen chloride) | -26.2 |
| CP(C)C1CC1F + [H][H] (hydrogen) → CC(CF)P(C)C | -36.1 |
| C#Cc1cccc(F)c1 + O[N+](=O)[O-] (nitric acid) → C#Cc1cccc(F)c1[N+](=O)[O-] + O (water) | -20.0 |
| C#Cc1cccc(F)c1 + [H][H] (hydrogen) → C=Cc1cccc(F)c1 | -41.2 |
| C#Cc1cccc(F)c1 + ClCl (chlorine) → C#Cc1ccc(Cl)c(F)c1 + Cl (hydrogen chloride) | -26.5 |
| C#Cc1cccc(F)c1 + O[N+](=O)[O-] (nitric acid) → C#Cc1cc(F)cc([N+](=O)[O-])c1 + O (water) | -28.1 |
| COc1ccncc1S + O[N+](=O)[O-] (nitric acid) → COc1c(S)cncc1[N+](=O)[O-] + O (water) | -20.8 |
| COc1ccncc1S + ClCl (chlorine) → COc1cc(Cl)ncc1S + Cl (hydrogen chloride) | -30.6 |
| COc1ccncc1S + ClCl (chlorine) → COc1ccnc(Cl)c1S + Cl (hydrogen chloride) | -30.7 |
| COc1ccncc1S + ClCl (chlorine) → Sc1cnccc1OCCl + Cl (hydrogen chloride) | -26.9 |
| ON=CC1CCSCC1 + ClCl (chlorine) → ON=CC1(Cl)CCSCC1 + Cl (hydrogen chloride) | -31.2 |
| ON=CC1CCSCC1 + [H][H] (hydrogen) → ONCC1CCSCC1 | -14.2 |
| ON=CC1CCSCC1 + C (methane) → C=NO + CC1CCSCC1 | 6.2 |
| ON=CC1CCSCC1 + OO (hydrogen peroxide) → O=S1CCC(C=NO)CC1 + O (water) | -52.8 |
| CC(=O)CC(=O)CBr + CO (methanol) → COC(O)(CBr)CC(C)=O | -14.1 |
| CC(=O)CC(=O)CBr + CN (methylamine) → CN=C(C)CC(=O)CBr + O (water) | -0.7 |
| CC(=O)CC(=O)CBr + C#N (hydrogen cyanide) → CC(=O)CC(O)(C#N)CBr | -13.5 |
| CC(=O)CC(=O)CBr + C#N (hydrogen cyanide) → CC(O)(C#N)CC(=O)CBr | -12.3 |
| OCc1cccc(F)n1 + ClCl (chlorine) → OCc1nc(F)ccc1Cl + Cl (hydrogen chloride) | -27.9 |
| OCc1cccc(F)n1 + ClCl (chlorine) → OC(Cl)c1cccc(F)n1 + Cl (hydrogen chloride) | -33.1 |
| OCc1cccc(F)n1 + O[N+](=O)[O-] (nitric acid) → O=[N+]([O-])c1ccc(CO)nc1F + O (water) | -21.4 |
| OCc1cccc(F)n1 + ClCl (chlorine) → OCc1cc(Cl)cc(F)n1 + Cl (hydrogen chloride) | -28.3 |
| CC(=O)Oc1cscn1 + ClCl (chlorine) → CC(=O)Oc1csc(Cl)n1 + Cl (hydrogen chloride) | -26.4 |
| CC(=O)Oc1cscn1 + C (methane) → CC (ethane) + O=COc1cscn1 | 10.4 |
| CC(=O)Oc1cscn1 + O[N+](=O)[O-] (nitric acid) → CC(=O)Oc1csc([N+](=O)[O-])n1 + O (water) | -23.2 |
| CC(=O)Oc1cscn1 + ClCl (chlorine) → CC(=O)Oc1ncsc1Cl + Cl (hydrogen chloride) | -22.8 |
| C1=CC(C2CC2)CC1 + ClCl (chlorine) → ClC1CC=CC1C1CC1 + Cl (hydrogen chloride) | -31.1 |
| C1=CC(C2CC2)CC1 + Cl (hydrogen chloride) → ClC1CCCC1C1CC1 | -14.7 |
| C1=CC(C2CC2)CC1 + Br (hydrogen bromide) → BrC1CCCC1C1CC1 | -16.7 |
| C1=CC(C2CC2)CC1 + Cl (hydrogen chloride) → ClC1CCC(C2CC2)C1 | -14.6 |
| CC=CC(C=O)C(C)=O + O (water) → CC=CC(C(C)=O)C(O)O | -11.3 |
| CC=CC(C=O)C(C)=O + [H][H] (hydrogen) → CC=CC(C=O)C(C)O | -17.3 |
| CC=CC(C=O)C(C)=O + O (water) → CCC(O)C(C=O)C(C)=O | -11.7 |
| CC=CC(C=O)C(C)=O + BrBr (bromine) → CC(=O)C(C=O)C(Br)C(C)Br | -27.3 |
| CC(=O)Cn1ccnn1 + ClCl (chlorine) → CC(=O)Cn1nncc1Cl + Cl (hydrogen chloride) | -25.1 |
| CC(=O)Cn1ccnn1 + ClCl (chlorine) → CC(=O)C(Cl)n1ccnn1 + Cl (hydrogen chloride) | -24.0 |
| CC(=O)Cn1ccnn1 + CN (methylamine) → CN=C(C)Cn1ccnn1 + O (water) | -2.2 |
| CC(=O)Cn1ccnn1 + O[N+](=O)[O-] (nitric acid) → CC(=O)Cn1nncc1[N+](=O)[O-] + O (water) | -23.2 |
| CCC(=O)CC1CC1 + CO (methanol) → CCC(O)(CC1CC1)OC | -9.4 |
| CCC(=O)CC1CC1 + [H][H] (hydrogen) → CCCCC(=O)CC | -36.9 |
| CCC(=O)CC1CC1 + ClCl (chlorine) → O=C(CCCl)CC1CC1 + Cl (hydrogen chloride) | -28.1 |
| CCC(=O)CC1CC1 + ClCl (chlorine) → CCC(=O)C(Cl)C1CC1 + Cl (hydrogen chloride) | -28.8 |
| C=Cc1nscc1C + O[N+](=O)[O-] (nitric acid) → C=Cc1nsc([N+](=O)[O-])c1C + O (water) | -23.5 |
| C=Cc1nscc1C + C=CC=C (1,3-butadiene) → Cc1csnc1C1CC=CCC1 | -38.2 |
| C=Cc1nscc1C + C (methane) → C=C (ethylene) + Cc1csnc1C | 5.6 |
| C=Cc1nscc1C + BrBr (bromine) → Cc1csnc1C(Br)CBr | -27.3 |